Conformers of CCOc1nc(S(=O)(=O)CC)n(C(C)=O)n1 (computed, gas phase, atoms numbered as in the SMILES, hydrogens last, ±0.1 kcal/mol)

conformer: shape | relative energy (kcal/mol)
1: C1-C2-O3-C4 -179°; C2-O3-C4-N5 -180°; N5-C6-S7-O8 -118°; C6-S7-C10-C11 -75°; C6-N12-C13-C14 -179° | 0.00
2: C1-C2-O3-C4 -180°; C2-O3-C4-N5 180°; N5-C6-S7-O8 114°; C6-S7-C10-C11 180°; C6-N12-C13-C14 180° | 0.15
3: C1-C2-O3-C4 179°; C2-O3-C4-N5 0°; N5-C6-S7-O8 0°; C6-S7-C10-C11 -59°; C6-N12-C13-C14 -167° | 1.27
4: C1-C2-O3-C4 -79°; C2-O3-C4-N5 -4°; N5-C6-S7-O8 -130°; C6-S7-C10-C11 -60°; C6-N12-C13-C14 -167° | 1.38
5: C1-C2-O3-C4 79°; C2-O3-C4-N5 4°; N5-C6-S7-O8 109°; C6-S7-C10-C11 -75°; C6-N12-C13-C14 -180° | 1.38